Relaxed molecules: computed positions (bohr); atoms in the order of the SMILES, hydrogens last

atom x y z
C1 -1.779 1.365 -4.117
C2 -0.028 -0.928 -4.094
C3 1.808 -0.780 -6.315
C4 -1.568 -3.360 -4.264
C5 1.555 -0.924 -1.700
O6 -0.118 -1.099 0.445
C7 0.975 -0.826 2.688
O8 3.213 -0.567 3.034
C9 -0.955 -0.820 4.781
S10 -1.478 2.330 5.896
C11 1.341 3.097 7.491
O12 -3.484 2.188 7.706
O13 -1.701 3.928 3.723
H14 -3.071 1.330 -2.515
H15 -2.893 1.389 -5.850
H16 -0.696 3.117 -4.023
H17 3.086 -2.398 -6.339
H18 2.943 0.939 -6.230
H19 0.765 -0.765 -8.090
H20 -2.895 -3.509 -2.699
H21 -0.337 -5.015 -4.234
H22 -2.641 -3.398 -6.024
H23 2.650 0.812 -1.525
H24 2.850 -2.526 -1.649
H25 -0.317 -1.956 6.368
H26 -2.802 -1.443 4.134
H27 1.130 5.061 8.058
H28 2.924 2.861 6.207
H29 1.522 1.886 9.139

Bonds of each atom but hydrogen, with their lengths:
C1: C2 2.885, H14 2.058, H15 2.060, H16 2.062
C2: C1 2.885, C3 2.885, C4 2.884, C5 2.870
C3: C2 2.885, H17 2.062, H18 2.062, H19 2.059
C4: C2 2.884, H20 2.057, H21 2.063, H22 2.062
C5: C2 2.870, O6 2.726, H23 2.060, H24 2.061
O6: C5 2.726, C7 2.510
C7: O6 2.510, O8 2.279, C9 2.847
O8: C7 2.279
C9: C7 2.847, S10 3.382, H25 2.053, H26 2.054
S10: C9 3.382, C11 3.329, O12 2.706, O13 2.707
C11: S10 3.329, H27 2.055, H28 2.052, H29 2.053
O12: S10 2.706
O13: S10 2.707

Double bonds: C7=O8, S10=O12, S10=O13

SMILES: CC(C)(C)COC(=O)CS(C)(=O)=O


atom x y z
F1 5.526 -2.129 1.754
C2 3.550 -2.556 0.073
C3 1.198 -1.359 1.038
C4 -0.163 0.288 -0.317
C5 -2.493 1.398 0.598
C6 -3.984 2.999 -0.661
Br7 -3.331 4.136 -3.969
H8 4.088 -1.771 -1.754
H9 3.344 -4.600 -0.096
H10 0.597 -1.902 2.920
H11 0.467 0.827 -2.189
H12 -3.096 0.892 2.489
H13 -5.700 3.771 0.114

Bonds of each atom but hydrogen, with their lengths:
F1: C2 2.629
C2: F1 2.629, C3 2.810, H8 2.060, H9 2.061
C3: C2 2.810, C4 2.530, H10 2.049
C4: C3 2.530, C5 2.738, H11 2.047
C5: C4 2.738, C6 2.524, H12 2.048
C6: C5 2.524, Br7 3.558, H13 2.035
Br7: C6 3.558

Double bonds: C3=C4, C5=C6

SMILES: FC/C=C/C=C\Br


atom x y z
O1 -1.697 -3.523 -3.117
C2 -0.541 -3.012 -1.233
C3 2.229 -2.375 -1.083
C4 2.563 0.459 -1.092
C5 2.499 1.829 1.156
C6 2.747 4.441 1.144
C7 3.051 5.685 -1.146
Cl8 3.373 8.939 -1.175
C9 3.107 4.363 -3.410
C10 2.861 1.749 -3.368
O11 -1.635 -2.854 1.071
C12 -4.287 -3.240 1.049
C13 -5.174 -2.945 3.740
F14 -7.675 -3.280 3.834
F15 -4.109 -4.639 5.272
F16 -4.663 -0.656 4.657
H17 3.144 -3.216 -2.717
H18 3.014 -3.183 0.637
H19 2.242 0.848 2.933
H20 2.707 5.507 2.884
H21 3.341 5.368 -5.170
H22 2.894 0.707 -5.124
H23 -5.229 -1.846 -0.131
H24 -4.760 -5.127 0.388

Bonds of each atom but hydrogen, with their lengths:
O1: C2 2.269
C2: O1 2.269, C3 2.846, O11 2.555
C3: C2 2.846, C4 2.854, H17 2.053, H18 2.056
C4: C3 2.854, C5 2.633, C10 2.633
C5: C4 2.633, C6 2.624, H19 2.046
C6: C5 2.624, C7 2.624, H20 2.041
C7: C6 2.624, Cl8 3.270, C9 2.622
Cl8: C7 3.270
C9: C7 2.622, C10 2.626, H21 2.040
C10: C4 2.633, C9 2.626, H22 2.042
O11: C2 2.555, C12 2.680
C12: O11 2.680, C13 2.849, H23 2.055, H24 2.055
C13: C12 2.849, F14 2.525, F15 2.520, F16 2.518
F14: C13 2.525
F15: C13 2.520
F16: C13 2.518

Double bond: O1=C2
Aromatic bonds: C4:C5, C4:C10, C5:C6, C6:C7, C7:C9, C9:C10

SMILES: O=C(Cc1ccc(Cl)cc1)OCC(F)(F)F


atom x y z
C1 -0.448 3.303 6.597
S2 1.384 3.519 3.748
O3 -0.111 5.081 1.959
C4 1.041 0.256 2.746
C5 -1.728 -0.466 2.208
C6 -1.666 -1.779 -0.366
C7 0.390 -0.331 -1.777
C8 1.327 -1.572 -4.181
C9 -0.620 -1.664 -6.248
O10 -2.703 -0.762 -6.177
O11 0.262 -2.907 -8.297
C12 2.463 -0.086 0.223
H13 0.445 1.972 7.889
H14 -0.471 5.181 7.424
H15 -2.362 2.718 6.129
H16 1.892 -0.864 4.254
H17 -2.844 1.262 2.041
H18 -2.536 -1.625 3.700
H19 -1.094 -3.755 -0.157
H20 -3.479 -1.726 -1.329
H21 -0.334 1.552 -2.214
H22 2.967 -0.573 -4.944
H23 1.957 -3.505 -3.821
H24 -1.077 -2.860 -9.534
H25 3.769 1.462 -0.169
H26 3.569 -1.828 0.292

Bonds of each atom but hydrogen, with their lengths:
C1: S2 3.394, H13 2.059, H14 2.052, H15 2.055
S2: C1 3.394, O3 2.806, C4 3.431
O3: S2 2.806
C4: S2 3.431, C5 2.912, C12 2.916, H16 2.062
C5: C4 2.912, C6 2.890, H17 2.064, H18 2.055
C6: C5 2.890, C7 2.884, H19 2.068, H20 2.054
C7: C6 2.884, C8 2.863, C12 2.891, H21 2.064
C8: C7 2.863, C9 2.841, H22 2.066, H23 2.065
C9: C8 2.841, O10 2.271, O11 2.554
O10: C9 2.271
O11: C9 2.554, H24 1.824
C12: C4 2.916, C7 2.891, H25 2.063, H26 2.065

Double bonds: S2=O3, C9=O10

SMILES: C[S@](=O)[C@H]1CC[C@H](CC(=O)O)C1